# Bonds broken and formed (computed, isolated molecules, 298.15 K, bond dissociation enthalpies in kJ/mol, machine-learned potential, ±2 kJ/mol)

CC(=O)NCOCC(C)(C)C + Cl (hydrogen chloride) -> CC(C)(C)COCCl + CC(N)=O (acetamide): ΔH 16 kJ/mol
  broken: C-N in CC(=O)NCOCC(C)(C)C 401, Cl-H in Cl (hydrogen chloride) 431
  formed: C-Cl in CC(C)(C)COCCl 349, N-H in CC(N)=O (acetamide) 467

CC(=O)NCOCC(F)(F)F + [H][H] (hydrogen) -> COCC(F)(F)F + CC(N)=O (acetamide): ΔH -32 kJ/mol
  broken: C-N in CC(=O)NCOCC(F)(F)F 408, H-H in [H][H] (hydrogen) 435
  formed: C-H in COCC(F)(F)F 408, N-H in CC(N)=O (acetamide) 467

CC(=O)NCOCC(N)=O + ClCl (chlorine) -> NC(=O)Cl + CC(=O)NCOCCl: ΔH -97 kJ/mol
  broken: C-C in CC(=O)NCOCC(N)=O 369, Cl-Cl in ClCl (chlorine) 242
  formed: C-Cl in NC(=O)Cl 353, C-Cl in CC(=O)NCOCCl 355